Calculated reaction enthalpies from bond strengths (gas phase, 298.15 K, bond dissociation enthalpies in kJ/mol, ±2 kJ/mol)

COC(=O)CS(C)=O + hydrogen sulfide (S) → CS(=O)CC(=O)S + methanol (CO); broken C-O in COC(=O)CS(C)=O 420, S-H in hydrogen sulfide (S) 380; formed C-S in CS(=O)CC(=O)S 317, O-H in methanol (CO) 438; ΔH 800 - 755 = 45 kJ/mol